Heats of reaction, calculated (gas phase, 298.15 K, ±0.04 eV)

reaction: heat of reaction (eV) | Gibbs energy of reaction (eV)
Cc1ccc2c(S(C)(=O)=O)c[nH]c2c1 + chlorine, ClCl → Cc1cc2[nH]cc(S(C)(=O)=O)c2cc1Cl + hydrogen chloride, Cl: -1.272 | -1.221
Cc1ccc2c(S(C)(=O)=O)c[nH]c2c1 + chlorine, ClCl → CS(=O)(=O)c1c[nH]c2cc(CCl)ccc12 + hydrogen chloride, Cl: -1.179 | -1.131